**Electron affinities of radicals, computed (gas phase, 298.15 K, machine-learned potential, ±0.5 kcal/mol)**

radical: anion | electron affinity (kcal/mol)
C#CC1CCC([O])C1: C#CC1CCC([O-])C1 | 49.6
C[N]C(=O)NCC1CC1: C[N-]C(=O)NCC1CC1 | 53.5
CNC(=O)[N]CC1CC1: CNC(=O)[N-]CC1CC1 | 55.4
[C]#CC1CCC(O)C1: [C-]#CC1CCC(O)C1 | 76.3